**Isomers (calculated, isolated molecules, 298.15 K)**

**C7H7N3O3S (±3 kJ/mol)**

isomer: enthalpy above the lowest of these (kJ/mol)
CN(CO)c1nc(C#N)sc1C(=O)O: 0.0
N#Cc1snc(C(N)=O)c1OCCO: 34.9
CS(=O)(=O)c1ccc2c(O)n[nH]c2n1: 50.1
N#Cc1c(CO)ccnc1S(N)(=O)=O: 69.9
Nc1nc(S(=O)(=O)c2ccco2)c[nH]1: 107.7
O=[N+]([O-])NC(=S)NOc1ccccc1: 478.3

**C5H8BrCl (±0.7 kJ/mol)**

Cl[C@@H]1CCC[C@H]1Br: 0.0
Cl[C@@H]1CCC[C@@H]1Br: 10.3

**C16H20F2O2 (±1.3 kJ/mol)**

O=C(Oc1ccccc1)[C@@H]1CCCCC[C@@H](C(F)F)C1: 0.0
O=C(Oc1ccccc1)[C@@H]1CCCCC[C@H](C(F)F)C1: 1.9

**C7H12ClOP (±1.9 kJ/mol)**

CP(C)/C=C/C(=O)CCCl: 0.0
C=CO[C@@H](Cl)/C=C\P(C)C: 95.9

**C8H6BrF3O (±2 kJ/mol)**

Cc1ccc(OC(F)(F)F)c(Br)c1: 0.0
FC(F)(F)O[C@@H](Br)c1ccccc1: 4.2
FC(F)(F)c1cccc(OCBr)c1: 26.6
FC(F)(F)COc1cccc(Br)c1: 34.2

**C4H7BrFN (±0.7 kJ/mol)**

C/N=C(\Br)CCF: 0.0
C/N=C(/Br)CCF: 23.8

**C5H7NO6 (±2 kJ/mol)**

NC(=O)[C@@H](O)C(=O)OCC(=O)O: 0.0
NC(=O)COC(=O)[C@@H](O)C(=O)O: 3.1
CC(=O)COC(=O)[C@@H](O)[N+](=O)[O-]: 383.3

**C12H17FN3O2PS (±1.3 kJ/mol)**

C[P@@](CF)[C@@H](C(=O)Oc1ccncn1)N1CCCSC1: 0.0
C[P@@](CF)[C@H](C(=O)Oc1ccncn1)N1CCCSC1: 9.6